Conformers (computed, isolated molecules, atoms numbered as in the SMILES, hydrogens last, ±0.1 kcal/mol)

N[C@@H](CO)C(=O)OCC(F)(F)F:

| conformer | shape | relative energy (kcal/mol) |
| --- | --- | --- |
| 1 | H13-N1-C2-C3 -84°; N1-C2-C3-O4 -55°; C2-C3-O4-H18 44°; N1-C2-C5-O6 -12°; C2-C5-O7-C8 178°; hydrogen bond O4-H···N1 2.22 Å | 0.00 |
| 2 | H13-N1-C2-C3 -171°; N1-C2-C3-O4 58°; C2-C3-O4-H18 69°; N1-C2-C5-O6 -111°; C2-C5-O7-C8 -173°; hydrogen bond O4-H···O6 2.17 Å | 0.80 |
| 3 | H13-N1-C2-C3 -173°; N1-C2-C3-O4 66°; C2-C3-O4-H18 -173°; N1-C2-C5-O6 4°; C2-C5-O7-C8 -178° | 1.58 |
| 4 | H13-N1-C2-C3 176°; N1-C2-C3-O4 -178°; C2-C3-O4-H18 -71°; N1-C2-C5-O6 -115°; C2-C5-O7-C8 -177°; hydrogen bond O4-H···O6 2.21 Å | 1.68 |
| 5 | H13-N1-C2-C3 -75°; N1-C2-C3-O4 -56°; C2-C3-O4-H18 43°; N1-C2-C5-O6 -150°; C2-C5-O7-C8 178°; hydrogen bond O4-H···N1 2.24 Å | 1.82 |

C=C[C@@H](Br)N/C=C\c1ccc(F)cc1:

| conformer | shape | relative energy (kcal/mol) |
| --- | --- | --- |
| 1 | C1-C2-C3-Br4 -132°; C2-C3-N5-C6 168°; C3-N5-C6-C7 147°; C6-C7-C8-C9 133° | 0.00 |
| 2 | C1-C2-C3-Br4 -133°; C2-C3-N5-C6 171°; C3-N5-C6-C7 158°; C6-C7-C8-C9 39° | 0.19 |
| 3 | C1-C2-C3-Br4 -139°; C2-C3-N5-C6 -63°; C3-N5-C6-C7 -161°; C6-C7-C8-C9 145° | 1.27 |
| 4 | C1-C2-C3-Br4 -3°; C2-C3-N5-C6 169°; C3-N5-C6-C7 158°; C6-C7-C8-C9 37° | 1.45 |
| 5 | C1-C2-C3-Br4 8°; C2-C3-N5-C6 -58°; C3-N5-C6-C7 -157°; C6-C7-C8-C9 142° | 1.88 |

CP(C)c1nc2nccc(P(C)C)c2c2ccccc12:

| conformer | shape | relative energy (kcal/mol) |
| --- | --- | --- |
| 1 | C1-P2-C4-N5 109°; C9-C10-P11-C12 -119° | 0.00 |
| 2 | C1-P2-C4-N5 97°; C9-C10-P11-C12 117° | 0.28 |
| 3 | C1-P2-C4-N5 39°; C9-C10-P11-C12 16° | 0.88 |

CC(C)c1c(F)cc(/C=N\O)n1C:

| conformer | shape | relative energy (kcal/mol) |
| --- | --- | --- |
| 1 | C1-C2-C4-C5 99°; C7-C8-C9-N10 -1°; C9-N10-O11-H23 -180° | 0.00 |
| 2 | C1-C2-C4-C5 53°; C7-C8-C9-N10 1°; C9-N10-O11-H23 -180° | 0.33 |
| 3 | C1-C2-C4-C5 -116°; C7-C8-C9-N10 0°; C9-N10-O11-H23 180° | 0.73 |
| 4 | C1-C2-C4-C5 -54°; C7-C8-C9-N10 134°; C9-N10-O11-H23 -176° | 1.86 |

O=C(O)[C@@H]1C=CCC[C@@H]1CO:

| conformer | shape | relative energy (kcal/mol) |
| --- | --- | --- |
| 1 | O1-C2-O3-H12 0°; O1-C2-C4-C5 -150°; C8-C9-C10-O11 -177°; C9-C10-O11-H23 79°; hydrogen bond O11-H···O1 2.08 Å | 0.00 |
| 2 | O1-C2-O3-H12 0°; O1-C2-C4-C5 39°; C8-C9-C10-O11 179°; C9-C10-O11-H23 79° | 0.63 |
| 3 | O1-C2-O3-H12 -1°; O1-C2-C4-C5 102°; C8-C9-C10-O11 -175°; C9-C10-O11-H23 174° | 0.93 |
| 4 | O1-C2-O3-H12 177°; O1-C2-C4-C5 -156°; C8-C9-C10-O11 -175°; C9-C10-O11-H23 81°; hydrogen bond O11-H···O1 2.06 Å | 1.16 |
| 5 | O1-C2-O3-H12 -1°; O1-C2-C4-C5 100°; C8-C9-C10-O11 -176°; C9-C10-O11-H23 -68° | 1.57 |

O=C(O)[C@@H]1C=CCC[C@H]1CO:

| conformer | shape | relative energy (kcal/mol) |
| --- | --- | --- |
| 1 | O1-C2-O3-H12 0°; O1-C2-C4-C5 103°; C8-C9-C10-O11 172°; C9-C10-O11-H23 49°; hydrogen bond O11-H···O1 2.27 Å | 0.00 |
| 2 | O1-C2-O3-H12 -1°; O1-C2-C4-C5 111°; C8-C9-C10-O11 62°; C9-C10-O11-H23 177° | 1.08 |
| 3 | O1-C2-O3-H12 -1°; O1-C2-C4-C5 121°; C8-C9-C10-O11 -175°; C9-C10-O11-H23 65° | 1.42 |
| 4 | O1-C2-O3-H12 1°; O1-C2-C4-C5 -82°; C8-C9-C10-O11 174°; C9-C10-O11-H23 55° | 2.03 |